Bonds broken and formed (calculated, isolated molecules, 298.15 K, bond dissociation enthalpies in kJ/mol, ±2 kJ/mol):

COC1CCCC(O)O1 + water, O -> hydrogen peroxide, OO + COC1CCCCO1; broken O-C in COC1CCCC(O)O1 415, O-H in water, O 496; formed O-O in hydrogen peroxide, OO 210, C-H in COC1CCCCO1 405; ΔH 911 - 615 = 296 kJ/mol

COC1CCCCO1 + chlorine, ClCl -> hydrogen chloride, Cl + COC1CCC(Cl)CO1; broken H-C in COC1CCCCO1 419, Cl-Cl in chlorine, ClCl 242; formed H-Cl in hydrogen chloride, Cl 431, C-Cl in COC1CCC(Cl)CO1 362; ΔH 661 - 793 = -132 kJ/mol

ClC1CCCCO1 + chloromethane, CCl -> methane, C + ClC1CCC(Cl)OC1; broken H-C in ClC1CCCCO1 419, C-Cl in chloromethane, CCl 350; formed H-C in methane, C 438, C-Cl in ClC1CCC(Cl)OC1 358; ΔH 769 - 796 = -27 kJ/mol